## Computed enthalpies of isomers (isolated molecules, 298.15 K)

### C9H9BrO (±2 kJ/mol)

| isomer | ΔH relative to the lowest isomer listed (kJ/mol) |
| --- | --- |
| Oc1cccc(/C=C/CBr)c1 | 0.0 |
| COc1ccc(/C=C/Br)cc1 | 55.8 |
| Br/C=C\COc1ccccc1 | 66.6 |
| Br[C@@H]1O[C@@H]1Cc1ccccc1 | 73.8 |
| C#C[C@@H](Br)CCc1ccco1 | 189.6 |

### C9H8ClNO3 (±1 kJ/mol)

| isomer | ΔH relative to the lowest isomer listed (kJ/mol) |
| --- | --- |
| O=[N+]([O-])c1ccc(CO/C=C\Cl)cc1 | 0.0 |
| O=[N+]([O-])c1ccc(CO/C=C/Cl)cc1 | 2.7 |

### C13H22BrN3O (±1.2 kJ/mol)

| isomer | ΔH relative to the lowest isomer listed (kJ/mol) |
| --- | --- |
| CN(C)[C@@H]1CC[C@@H](Br)[C@H](CCCc2cnno2)C1 | 0.0 |
| CN(C)[C@@H]1CC[C@H](Br)[C@H](CCCc2cnno2)C1 | 0.5 |
| CN(C)[C@@H]1CC[C@@H](Br)[C@@H](CCCc2cnno2)C1 | 11.5 |
| CN(C)[C@@H]1CC[C@H](Br)[C@@H](CCCc2cnno2)C1 | 18.0 |

### C6H7F3O2 (±0.9 kJ/mol)

| isomer | ΔH relative to the lowest isomer listed (kJ/mol) |
| --- | --- |
| CO[C@@H](C=O)/C=C/C(F)(F)F | 0.0 |
| CO[C@@H](C=O)/C=C\C(F)(F)F | 14.2 |

### C12H13F3NP (±1.1 kJ/mol)

| isomer | ΔH relative to the lowest isomer listed (kJ/mol) |
| --- | --- |
| CP(C)/N=C/C=C/c1ccc(C(F)(F)F)cc1 | 0.0 |
| CP(C)/N=C\C=C\c1ccc(C(F)(F)F)cc1 | 10.0 |
| CP(C)/N=C/C=C\c1ccc(C(F)(F)F)cc1 | 12.4 |
| CP(C)/N=C\C=C/c1ccc(C(F)(F)F)cc1 | 21.3 |

### C13H18 (±1 kJ/mol)

| isomer | ΔH relative to the lowest isomer listed (kJ/mol) |
| --- | --- |
| CC[C@@H]1CCC[C@H]1c1ccccc1 | 0.0 |
| CC[C@@H]1CCC[C@@H]1c1ccccc1 | 7.3 |

### C9H11BrFN3O3S (±1.2 kJ/mol)

| isomer | ΔH relative to the lowest isomer listed (kJ/mol) |
| --- | --- |
| CN(C)c1nc(F)c(/C=N\O)c(S(C)(=O)=O)c1Br | 0.0 |
| CN(C)c1nc(F)c(/C=N/O)c(S(C)(=O)=O)c1Br | 2.1 |

### C8H16NPS (±2 kJ/mol)

| isomer | ΔH relative to the lowest isomer listed (kJ/mol) |
| --- | --- |
| CP(C)[C@@H]1CC[C@H]2CN[C@H]2S1 | 0.0 |
| C=C[C@@H](S/C=C\CN)P(C)C | 45.8 |